Enthalpies of isomers of C7H13BO3, computed (isolated molecules, 298.15 K, ±0.2 kcal/mol):

isomer: ΔH relative to the lowest isomer listed (kcal/mol)
- OB(O)[C@H]1CC[C@@H]([C@@H]2CO2)C1: 0.0
- OB(O)[C@H]1CC[C@H]([C@@H]2CO2)C1: 0.1
- OB(O)[C@H]1CC[C@@H]([C@H]2CO2)C1: 0.2
- OB(O)[C@H]1CC[C@H]([C@H]2CO2)C1: 0.3